Conformers of CC(C)[C@@]1([Si](C)(C)C)C[C@@H]2CSCS[C@@]2(Cl)C1 (calculated, isolated molecules, atoms numbered as in the SMILES, hydrogens last, from a machine-learned potential, ±0.4 kJ/mol)

| conformer | shape | relative energy (kJ/mol) |
| --- | --- | --- |
| 1 | C1-C2-C4-Si5 -171°; C2-C4-Si5-C6 -96°; C9 on C10 equatorial; Cl16 on C15 axial; C17 on C15 equatorial | 0.0 |
| 2 | C1-C2-C4-Si5 73°; C2-C4-Si5-C6 74°; C9 on C10 equatorial; Cl16 on C15 axial; C17 on C15 equatorial | 5.2 |
| 3 | C1-C2-C4-Si5 63°; C2-C4-Si5-C6 147° | 23.4 |
| 4 | C1-C2-C4-Si5 -173°; C2-C4-Si5-C6 44° | 26.2 |